Bonds broken and formed (computed, isolated molecules, 298.15 K, bond dissociation enthalpies in kJ/mol, ±2 kJ/mol):

CSN1CCN(C(F)(F)F)CC1 + Cl (hydrogen chloride) → CCl (chloromethane) + FC(F)(F)N1CCN(S)CC1; broken C-S in CSN1CCN(C(F)(F)F)CC1 246.7, Cl-H in Cl (hydrogen chloride) 431.1; formed C-Cl in CCl (chloromethane) 349.7, S-H in FC(F)(F)N1CCN(S)CC1 298.9; ΔH 677.8 - 648.6 = 29.2 kJ/mol